Isomers of C11H13FN2O, calculated (isolated molecules, 298.15 K, ±1 kJ/mol)

isomer: enthalpy above the lowest of these (kJ/mol)
CN(/C=C/c1ccc(F)cc1)CC(N)=O: 0.0
CN(/C=C\c1ccc(F)cc1)CC(N)=O: 16.5